## Tautomers, computed (gas phase, 298.15 K, ±0.018 eV)

tautomer A: tautomer B | ΔH (A to B) (eV) | ΔG (A to B) (eV) | B at equilibrium (%)
N#CCC=CC=CC=O: N#CC=CC=CC=CO | 0.169 | 0.183 | <1
N#CCC=CC=CC=O: N#CC=CC=CCC=O | 0.061 | 0.063 | 8